**Geometry, calculated (isolated molecules, Å, at the energy minimum)**

9
C2H4ClNO
N -0.1910 0.3051 0.9221
C -1.2618 0.5756 0.3294
H 1.7383 0.3516 0.2570
H 1.2836 -0.8677 -1.6411
H -1.4856 0.4006 -0.7154
O 0.5213 -0.5106 -1.1831
Cl -2.5730 1.3026 1.1936
C 0.8695 -0.3045 0.1734
H 1.0988 -1.2527 0.6642

Structure: OC/N=C/Cl

9
C2H4ClNO
C 0.9570 -0.5960 -1.0443
C -0.4094 0.3834 0.5958
N -0.1953 -0.4028 -0.6012
O -1.7582 0.7257 0.7242
Cl 2.4365 0.0303 -0.3341
H -2.2759 -0.0695 0.5813
H 1.1518 -1.1868 -1.9275
H -0.0544 -0.2021 1.4495
H 0.1481 1.3178 0.5563

Structure: OC/N=C\Cl

28
C12H13NO2
C -0.7500 -1.4927 0.0033
C -1.2247 0.6923 0.8901
C -1.4076 0.1513 2.1549
C 1.2785 1.9982 -0.9008
O -1.3052 -3.0085 3.7648
H -1.3422 1.7567 0.7403
H -1.6573 0.4855 -2.1118
C 2.0043 0.6815 -0.5777
C 0.4836 0.2568 -2.4292
H 1.9559 2.6928 -1.4001
H 1.5802 0.2275 0.3155
O -1.7286 -1.0410 4.5643
H 1.7510 -1.2811 -1.5205
H -0.8247 -3.1137 1.4307
C -0.9290 -2.0541 1.2597
C -1.2517 -1.2167 2.3163
H -0.4981 -2.1262 -0.8361
C 0.1777 1.6314 -1.8747
H 0.3068 0.0329 -3.4712
N -1.4427 -1.7993 3.6490
H 0.9134 2.4933 -0.0000
C -0.7271 0.4679 -1.5552
H 3.0638 0.8396 -0.3850
H -0.2221 2.4052 -2.5137
C -0.8874 -0.1174 -0.1965
H -1.6659 0.7628 3.0049
C 1.7726 -0.2263 -1.7971
H 2.5764 -0.0987 -2.5241

Structure: O=[N+]([O-])c1ccc([C@H]2[C@H]3CCC[C@H]32)cc1

28
C12H13NO2
H 1.5337 2.8183 2.3523
C 0.7759 1.3900 0.9653
H 2.0775 1.1818 2.7090
H -0.0581 0.5561 3.6094
H -0.0943 -3.7987 -1.6862
H 1.3667 1.6921 0.1120
C -0.7227 1.4388 0.9335
N -0.0051 -2.7539 -4.1248
C -0.0165 1.5795 3.2382
H -0.0980 -2.5468 0.4609
H -0.0138 2.2325 4.1084
C 1.2294 1.7701 2.3588
H -2.1081 1.3193 2.6202
C -1.2091 1.8498 2.3070
O -0.0531 -3.9745 -4.0709
C 0.0414 0.0624 -1.6893
O 0.0434 -2.1054 -5.1606
H -0.0528 -0.5435 1.6931
C -0.0094 -0.6132 -0.4642
H 0.0797 1.1428 -1.7117
H 0.0825 -0.1186 -3.8381
C -0.0134 0.1054 0.8276
C -0.0566 -2.7211 -1.6683
C -0.0057 -2.0159 -2.8596
H -1.4430 2.9159 2.2885
C -0.0581 -2.0100 -0.4771
H -1.2561 1.7771 0.0562
C 0.0437 -0.6305 -2.8896

Structure: O=[N+]([O-])c1ccc([C@@H]2[C@H]3CCC[C@H]32)cc1

23
C10H10O2S
H -2.4842 -0.1577 0.7543
H 1.8842 2.6484 -2.7877
S 1.1672 3.0491 0.7213
C 0.1579 1.8787 -0.0331
H 1.2901 -2.8463 -0.3827
H -0.1671 -3.7981 -0.5281
C 1.4995 2.5976 -1.7816
H 0.7503 -3.8321 0.9897
O -0.6477 -1.3014 -1.5290
C -1.6873 0.1214 0.0695
H -0.2579 -2.5338 2.7240
C 0.4505 1.7426 -1.3718
H 2.7698 4.0870 -0.7794
H -2.1165 0.5389 -0.8391
O -0.9965 1.4228 1.9529
C -0.8437 1.1759 0.7712
H -1.2046 -0.9994 2.3382
C 0.4202 -3.2012 0.1680
C -0.8829 -1.1030 -0.3521
C -0.3827 -2.0462 0.6812
C -0.6379 -1.8462 1.9807
C 1.9771 3.3583 -0.7461
H -0.0577 1.0449 -2.0202

Structure: C=C(C)C(=O)CC(=O)c1cccs1

35
C11H16F2N4O2
H -1.9229 -2.4496 0.9667
N 0.1121 -2.1045 0.8224
C 0.6972 3.3456 0.3021
C -0.5352 0.6179 0.7603
H -0.9301 -3.8380 1.4611
C 0.2631 -1.3150 2.0467
H 2.7426 -3.8991 -2.1413
H -1.8338 2.9450 0.0220
H -3.0672 1.8828 -1.4728
O 1.1950 -3.2813 -0.8721
H -1.8072 -0.1212 -1.3448
C -0.1040 1.0312 -0.6324
H -0.7430 0.4750 -2.6207
N 3.2517 -2.4995 -0.6285
C 2.4913 -3.2731 -1.3062
C -2.0330 2.0271 -1.7723
C 1.2533 -2.4083 0.1641
H 0.7468 4.4117 0.0911
C -1.1997 0.7223 -1.6635
N 2.4409 -1.9182 0.3626
C 0.5258 0.1540 1.7366
H -2.0236 2.3992 -2.7960
H 1.5253 0.2852 1.3310
H -1.0967 -3.4224 -0.2542
F 1.9615 2.8684 0.4367
H -0.6785 -1.4012 2.5840
F 0.0831 3.1907 1.5094
N -1.4044 3.0272 -0.8935
H 1.0657 -1.7220 2.6647
O -1.7098 0.6142 1.0747
C -0.0297 2.5764 -0.7681
C -1.0195 -3.0138 0.7481
H 0.4349 0.7364 2.6527
H 0.4949 2.7903 -1.7041
H 0.8532 0.5667 -0.8665

Structure: CN(CCC(=O)[C@H]1CCN[C@H]1C(F)F)c1nnco1